Calculated enthalpies of isomers (gas phase, 298.15 K)

C8H19NO3Si (±0.01 eV):

isomer	enthalpy above the lowest of these (eV)
C[Si](C)(C)[C@H]1CCO[C@H]1[C@@H](O)NO	0.108
C[Si](C)(C)[C@H]1CCO[C@H]1[C@H](O)NO	0.075
C[Si](C)(C)[C@H]1CCO[C@@H]1[C@H](O)NO	0.067
C[Si](C)(C)[C@H]1CCO[C@@H]1[C@@H](O)NO	0.000

C6H9F3N2O5S2 (±0.012 eV):

isomer	enthalpy above the lowest of these (eV)
NS(=O)(=O)[C@H]1CC[C@@H]([N+](=O)[O-])[C@@H](OC(F)(F)F)S1	0.064
NS(=O)(=O)[C@H]1CC[C@H]([N+](=O)[O-])[C@H](OC(F)(F)F)S1	0.057
NS(=O)(=O)[C@H]1CC[C@H]([N+](=O)[O-])[C@@H](OC(F)(F)F)S1	0.157
NS(=O)(=O)[C@H]1CC[C@@H]([N+](=O)[O-])[C@H](OC(F)(F)F)S1	0.000

C8H13NO2 (±0.009 eV):

isomer	enthalpy above the lowest of these (eV)
CO/C=N/C(=O)CC1CCC1	0.000
CO/C=N\C(=O)CC1CCC1	0.222

C6H15NOSi (±0.018 eV):

isomer	enthalpy above the lowest of these (eV)
C[Si](C)(C)C[C@H](N)C=O	0.684
CC(=O)NC[Si](C)(C)C	0.000
C[Si](C)(CNO)C1CC1	3.119
CN(/C=C/CCO)C[SiH3]	2.967

C9H11NO2 (±0.02 eV):

isomer	enthalpy above the lowest of these (eV)
COC(=O)NCc1ccccc1	0.009
C=CCOC(=N)Cc1ccco1	2.078
CC(=O)COCc1ccncc1	1.284
N=C(CO)OCc1ccccc1	0.999
CNC(=O)OCc1ccccc1	0.000

C9H12N4O2 (±0.011 eV):

isomer	enthalpy above the lowest of these (eV)
N[C@H]1CCc2nnc(/C=N/OCO)cc21	0.000
N[C@H]1CCc2nnc(/C=N\OCO)cc21	0.120

C13H13ClO (±0.011 eV):

isomer	enthalpy above the lowest of these (eV)
C=C/C=C(\CC)C(=O)c1ccc(Cl)cc1	0.000
C=C/C=C(/CC)C(=O)c1ccc(Cl)cc1	0.050

C8H11NOS (±0.009 eV):

isomer	enthalpy above the lowest of these (eV)
C[S@](=O)[C@@H]1C[C@H]1/C=C/CC#N	0.000
C[S@](=O)[C@H]1C[C@@H]1/C=C\CC#N	0.095
C[S@](=O)[C@H]1C[C@H]1/C=C/CC#N	0.096
C[S@](=O)[C@H]1C[C@@H]1/C=C/CC#N	0.003